# Bond dissociation enthalpies, calculated (isolated molecules, 298.15 K, ±0.02 eV)

## CC(=O)C1COC(C(C)=O)C1

{"bond": "C-H", "radicals_formed": "CC(=O)C1[CH]C(C(C)=O)OC1 + hydrogen atom, [H]", "bond_dissociation_enthalpy_ev": 4.324}
{"bond": "C-H", "radicals_formed": "[CH2]C(=O)C1COC(C(C)=O)C1 + hydrogen atom, [H]", "bond_dissociation_enthalpy_ev": 4.195}
{"bond": "C-H", "radicals_formed": "[CH2]C(=O)C1CC(C(C)=O)CO1 + hydrogen atom, [H]", "bond_dissociation_enthalpy_ev": 4.177}
{"bond": "C-H", "radicals_formed": "CC(=O)C1[CH]OC(C(C)=O)C1 + hydrogen atom, [H]", "bond_dissociation_enthalpy_ev": 4.097}
{"bond": "C-H", "radicals_formed": "CC(=O)[C]1COC(C(C)=O)C1 + hydrogen atom, [H]", "bond_dissociation_enthalpy_ev": 3.895}
{"bond": "C-C", "radicals_formed": "CC(=O)C1COC([C]=O)C1 + methyl radical, [CH3]", "bond_dissociation_enthalpy_ev": 3.754}
{"bond": "C-C", "radicals_formed": "methyl radical, [CH3] + CC(=O)C1CC([C]=O)CO1", "bond_dissociation_enthalpy_ev": 3.722}
{"bond": "C-C", "radicals_formed": "acetyl radical, C[C]=O + CC(=O)C1C[CH]CO1", "bond_dissociation_enthalpy_ev": 3.572}
{"bond": "C-H", "radicals_formed": "CC(=O)[C]1CC(C(C)=O)CO1 + hydrogen atom, [H]", "bond_dissociation_enthalpy_ev": 3.542}
{"bond": "C-C", "radicals_formed": "CC(=O)C1C[CH]OC1 + acetyl radical, C[C]=O", "bond_dissociation_enthalpy_ev": 3.453}

## CC(=O)C1COC(C2CC2)C1

{"bond": "C-H", "radicals_formed": "CC(=O)C1COC(C2[CH]C2)C1 + hydrogen atom, [H]", "bond_dissociation_enthalpy_ev": 4.733}
{"bond": "C-H", "radicals_formed": "CC(=O)C1COC([C]2CC2)C1 + hydrogen atom, [H]", "bond_dissociation_enthalpy_ev": 4.662}
{"bond": "C-H", "radicals_formed": "CC(=O)C1[CH]C(C2CC2)OC1 + hydrogen atom, [H]", "bond_dissociation_enthalpy_ev": 4.261}
{"bond": "C-H", "radicals_formed": "[CH2]C(=O)C1COC(C2CC2)C1 + hydrogen atom, [H]", "bond_dissociation_enthalpy_ev": 4.168}
{"bond": "C-C", "radicals_formed": "CC(=O)C1C[CH]OC1 + [CH]1CC1", "bond_dissociation_enthalpy_ev": 4.140}
{"bond": "C-H", "radicals_formed": "CC(=O)C1[CH]OC(C2CC2)C1 + hydrogen atom, [H]", "bond_dissociation_enthalpy_ev": 4.073}
{"bond": "C-H", "radicals_formed": "CC(=O)C1CO[C](C2CC2)C1 + hydrogen atom, [H]", "bond_dissociation_enthalpy_ev": 3.999}
{"bond": "C-H", "radicals_formed": "CC(=O)[C]1COC(C2CC2)C1 + hydrogen atom, [H]", "bond_dissociation_enthalpy_ev": 3.837}
{"bond": "C-C", "radicals_formed": "methyl radical, [CH3] + O=[C]C1COC(C2CC2)C1", "bond_dissociation_enthalpy_ev": 3.686}
{"bond": "C-C", "radicals_formed": "acetyl radical, C[C]=O + [CH]1COC(C2CC2)C1", "bond_dissociation_enthalpy_ev": 3.522}

## CC(=O)C1COC(C=O)C1

{"bond": "C-H", "radicals_formed": "CC(=O)C1[CH]C(C=O)OC1 + hydrogen atom, [H]", "bond_dissociation_enthalpy_ev": 4.279}
{"bond": "C-H", "radicals_formed": "[CH2]C(=O)C1COC(C=O)C1 + hydrogen atom, [H]", "bond_dissociation_enthalpy_ev": 4.167}
{"bond": "C-H", "radicals_formed": "CC(=O)C1[CH]OC(C=O)C1 + hydrogen atom, [H]", "bond_dissociation_enthalpy_ev": 4.072}
{"bond": "C-H", "radicals_formed": "CC(=O)[C]1COC(C=O)C1 + hydrogen atom, [H]", "bond_dissociation_enthalpy_ev": 3.908}
{"bond": "C-H", "radicals_formed": "CC(=O)C1COC([C]=O)C1 + hydrogen atom, [H]", "bond_dissociation_enthalpy_ev": 3.902}
{"bond": "C-C", "radicals_formed": "methyl radical, [CH3] + O=[C]C1COC(C=O)C1", "bond_dissociation_enthalpy_ev": 3.703}
{"bond": "C-C", "radicals_formed": "acetyl radical, C[C]=O + O=CC1C[CH]CO1", "bond_dissociation_enthalpy_ev": 3.538}
{"bond": "C-H", "radicals_formed": "CC(=O)C1CO[C](C=O)C1 + hydrogen atom, [H]", "bond_dissociation_enthalpy_ev": 3.443}
{"bond": "C-C", "radicals_formed": "CC(=O)C1C[CH]OC1 + formyl radical, [CH]=O", "bond_dissociation_enthalpy_ev": 3.394}

## CC(=O)C1COC(C=[N+]=[N-])C1

{"bond": "C-H", "radicals_formed": "CC(=O)C1[CH]C(C=[N+]=[N-])OC1 + hydrogen atom, [H]", "bond_dissociation_enthalpy_ev": 4.254}
{"bond": "C-H", "radicals_formed": "CC(=O)C1COC([C]=[N+]=[N-])C1 + hydrogen atom, [H]", "bond_dissociation_enthalpy_ev": 4.204}
{"bond": "C-H", "radicals_formed": "[CH2]C(=O)C1COC(C=[N+]=[N-])C1 + hydrogen atom, [H]", "bond_dissociation_enthalpy_ev": 4.166}
{"bond": "C-H", "radicals_formed": "CC(=O)C1[CH]OC(C=[N+]=[N-])C1 + hydrogen atom, [H]", "bond_dissociation_enthalpy_ev": 4.045}
{"bond": "C-H", "radicals_formed": "CC(=O)[C]1COC(C=[N+]=[N-])C1 + hydrogen atom, [H]", "bond_dissociation_enthalpy_ev": 3.836}
{"bond": "C-C", "radicals_formed": "methyl radical, [CH3] + [N-]=[N+]=CC1CC([C]=O)CO1", "bond_dissociation_enthalpy_ev": 3.677}
{"bond": "C-C", "radicals_formed": "CC(=O)C1C[CH]OC1 + [CH]=[N+]=[N-]", "bond_dissociation_enthalpy_ev": 3.586}
{"bond": "C-C", "radicals_formed": "acetyl radical, C[C]=O + [N-]=[N+]=CC1C[CH]CO1", "bond_dissociation_enthalpy_ev": 3.510}
{"bond": "C-H", "radicals_formed": "CC(=O)C1CO[C](C=[N+]=[N-])C1 + hydrogen atom, [H]", "bond_dissociation_enthalpy_ev": 2.959}

## CC(=O)C1COC(CN)C1

{"bond": "N-H", "radicals_formed": "CC(=O)C1COC(C[NH])C1 + hydrogen atom, [H]", "bond_dissociation_enthalpy_ev": 4.438}
{"bond": "C-H", "radicals_formed": "CC(=O)C1[CH]C(CN)OC1 + hydrogen atom, [H]", "bond_dissociation_enthalpy_ev": 4.254}
{"bond": "C-H", "radicals_formed": "[CH2]C(=O)C1COC(CN)C1 + hydrogen atom, [H]", "bond_dissociation_enthalpy_ev": 4.201}
{"bond": "C-H", "radicals_formed": "CC(=O)C1[CH]OC(CN)C1 + hydrogen atom, [H]", "bond_dissociation_enthalpy_ev": 4.116}
{"bond": "C-H", "radicals_formed": "CC(=O)C1CO[C](CN)C1 + hydrogen atom, [H]", "bond_dissociation_enthalpy_ev": 4.089}
{"bond": "C-H", "radicals_formed": "CC(=O)C1COC([CH]N)C1 + hydrogen atom, [H]", "bond_dissociation_enthalpy_ev": 4.028}
{"bond": "C-H", "radicals_formed": "CC(=O)[C]1COC(CN)C1 + hydrogen atom, [H]", "bond_dissociation_enthalpy_ev": 3.884}
{"bond": "C-N", "radicals_formed": "[CH2]C1CC(C(C)=O)CO1 + amino radical, [NH2]", "bond_dissociation_enthalpy_ev": 3.843}
{"bond": "C-C", "radicals_formed": "methyl radical, [CH3] + NCC1CC([C]=O)CO1", "bond_dissociation_enthalpy_ev": 3.706}
{"bond": "C-C", "radicals_formed": "acetyl radical, C[C]=O + NCC1C[CH]CO1", "bond_dissociation_enthalpy_ev": 3.572}
{"bond": "C-C", "radicals_formed": "CC(=O)C1C[CH]OC1 + [CH2]N", "bond_dissociation_enthalpy_ev": 3.521}

## CC(=O)C1COC(CO)C1

{"bond": "O-H", "radicals_formed": "CC(=O)C1COC(C[O])C1 + hydrogen atom, [H]", "bond_dissociation_enthalpy_ev": 4.619}
{"bond": "C-H", "radicals_formed": "CC(=O)C1[CH]C(CO)OC1 + hydrogen atom, [H]", "bond_dissociation_enthalpy_ev": 4.279}
{"bond": "C-O", "radicals_formed": "[CH2]C1CC(C(C)=O)CO1 + hydroxyl radical, [OH]", "bond_dissociation_enthalpy_ev": 4.176}
{"bond": "C-H", "radicals_formed": "[CH2]C(=O)C1COC(CO)C1 + hydrogen atom, [H]", "bond_dissociation_enthalpy_ev": 4.153}
{"bond": "C-H", "radicals_formed": "CC(=O)C1COC([CH]O)C1 + hydrogen atom, [H]", "bond_dissociation_enthalpy_ev": 4.139}
{"bond": "C-H", "radicals_formed": "CC(=O)C1CO[C](CO)C1 + hydrogen atom, [H]", "bond_dissociation_enthalpy_ev": 4.072}
{"bond": "C-H", "radicals_formed": "CC(=O)C1[CH]OC(CO)C1 + hydrogen atom, [H]", "bond_dissociation_enthalpy_ev": 4.029}
{"bond": "C-H", "radicals_formed": "CC(=O)[C]1COC(CO)C1 + hydrogen atom, [H]", "bond_dissociation_enthalpy_ev": 3.810}
{"bond": "C-C", "radicals_formed": "methyl radical, [CH3] + O=[C]C1COC(CO)C1", "bond_dissociation_enthalpy_ev": 3.670}
{"bond": "C-C", "radicals_formed": "CC(=O)C1C[CH]OC1 + [CH2]O", "bond_dissociation_enthalpy_ev": 3.668}
{"bond": "C-C", "radicals_formed": "acetyl radical, C[C]=O + OCC1C[CH]CO1", "bond_dissociation_enthalpy_ev": 3.501}